**Computed electron affinities of radicals (gas phase, 298.15 K, ±0.5 kcal/mol)**

{"radical": "N#C[CH]C1CCC1=O", "anion": "N#C[CH-]C1CCC1=O", "electron_affinity_kcal_per_mol": 42.8}
{"radical": "N#CC[C]1CCC1=O", "anion": "N#CC[C-]1CCC1=O", "electron_affinity_kcal_per_mol": 52.7}
{"radical": "NC(=O)C1C[CH]C1=O", "anion": "NC(=O)C1C[CH-]C1=O", "electron_affinity_kcal_per_mol": 54.3}
{"radical": "N#CCC1C[CH]C1=O", "anion": "N#CCC1C[CH-]C1=O", "electron_affinity_kcal_per_mol": 54.6}
{"radical": "NC(=O)[C]1CCC1=O", "anion": "NC(=O)[C-]1CCC1=O", "electron_affinity_kcal_per_mol": 62.0}
{"radical": "[NH]C(=O)C1CCC1=O", "anion": "[NH-]C(=O)C1CCC1=O", "electron_affinity_kcal_per_mol": 73.3}